Calculated reaction enthalpies from bond strengths (gas phase, 298.15 K, bond dissociation enthalpies in kJ/mol, ±2 kJ/mol)

O=CC1CNCO1 + chlorine, ClCl → O=CC1OCNC1Cl + hydrogen chloride, Cl
Broken: C-H in O=CC1CNCO1 395, Cl-Cl in chlorine, ClCl 242
Formed: C-Cl in O=CC1OCNC1Cl 330, H-Cl in hydrogen chloride, Cl 431
ΔH = 637 - 761 = -124 kJ/mol